**Enthalpies of homolysis, calculated (gas phase, 298.15 K, machine-learned potential, ±0.5 kcal/mol)**

Nc1cccc(C=CC(F)(F)F)c1

bond: radicals formed; enthalpy of homolysis (kcal/mol)
C-C: Nc1c[c]ccc1 + [CH]=CC(F)(F)F; 118.6
C-H: Nc1[c]ccc(C=CC(F)(F)F)c1 + [H]; 113.5
C-H: Nc1cccc(C=[C]C(F)(F)F)c1 + [H]; 113.4
C-H: Nc1cc[c]c(C=CC(F)(F)F)c1 + [H]; 113.3
C-H: Nc1[c]c(C=CC(F)(F)F)ccc1 + [H]; 112.9
C-H: Nc1c[c]cc(C=CC(F)(F)F)c1 + [H]; 112.7
C-F: Nc1cccc(C=C[C](F)F)c1 + [F]; 111.4
C-C: [CH]=Cc1cccc(N)c1 + F[C](F)F; 109.8
C-H: Nc1cccc([C]=CC(F)(F)F)c1 + [H]; 105.0
C-N: [NH2] + FC(F)(F)C=Cc1c[c]ccc1; 104.6
N-H: [NH]c1cccc(C=CC(F)(F)F)c1 + [H]; 91.8

C=C(C)CC(F)CCO

C-F: C=C(C)C[CH]CCO + [F]; 114.3
C-H: [CH]=C(C)CC(F)CCO + [H]; 112.1
O-H: C=C(C)CC(F)CC[O] + [H]; 104.6
C-H: C=C(C)CC(F)[CH]CO + [H]; 100.7
C-C: C=[C]C + [CH2]C(F)CCO; 99.2
C-C: C=[C]CC(F)CCO + [CH3]; 99.2
C-H: C=C(C)C[C](F)CCO + [H]; 98.1
C-O: [CH2]CC(F)CC(=C)C + [OH]; 94.5
C-H: C=C(C)CC(F)C[CH]O + [H]; 94.0
C-C: C=C(C)C[CH]F + [CH2]CO; 92.2
C-H: [CH2]C(=C)CC(F)CCO + [H]; 88.4
C-C: [CH2]C(F)CC(=C)C + [CH2]O; 88.0
C-H: C=C(C)[CH]C(F)CCO + [H]; 87.6
C-C: [CH2]C(=C)C + OCC[CH]F; 78.5

COCCC(=N)OC

N-H: COCCC(=[N])OC + [H]; 99.0
C-H: [CH2]OC(=N)CCOC + [H]; 99.0
C-O: COCC[C]=N + C[O]; 98.3
C-H: [CH2]OCCC(=N)OC + [H]; 96.7
C-C: [CH2]COC + CO[C]=N; 95.3
C-H: CO[CH]CC(=N)OC + [H]; 95.1
C-H: COC[CH]C(=N)OC + [H]; 93.9
C-O: C[O] + [CH2]CC(=N)OC; 86.0
C-O: [CH3] + COC(=N)CC[O]; 84.6
C-C: [CH2]OC + [CH2]C(=N)OC; 80.9
C-O: COCCC(=N)[O] + [CH3]; 79.4

COC1CC(=O)N(Br)C1

C-H: COC1[CH]C(=O)N(Br)C1 + [H]; 97.0
C-H: [CH2]OC1CC(=O)N(Br)C1 + [H]; 96.6
C-H: CO[C]1CC(=O)N(Br)C1 + [H]; 95.4
C-H: COC1[CH]N(Br)C(=O)C1 + [H]; 93.9
C-O: C[O] + O=C1C[CH]CN1Br; 85.2
C-O: [CH3] + [O]C1CC(=O)N(Br)C1; 84.9
Br-N: COC1C[N]C(=O)C1 + [Br]; 54.2

CC(C)C12CCNC1CNC2F

C-F: CC(C)C12[CH]NCC1NCC2 + [F]; 114.3
C-H: [CH2]C(C)C12CCNC1CNC2F + [H]; 101.5
N-H: CC(C)C12CCNC1C[N]C2F + [H]; 99.3
C-H: CC(C)C12[CH]CNC1CNC2F + [H]; 98.4
C-H: CC(C)C12CCNC1CN[C]2F + [H]; 98.1
C-H: C[C](C)C12CCNC1CNC2F + [H]; 97.4
C-H: CC(C)C12CCN[C]1CNC2F + [H]; 95.2
N-H: CC(C)C12CC[N]C1CNC2F + [H]; 93.2
C-H: CC(C)C12CCNC1[CH]NC2F + [H]; 92.7
C-H: CC(C)C12C[CH]NC1CNC2F + [H]; 91.7
C-C: C[CH]C + FC1NCC2NCC[C]12; 88.0
C-C: [CH3] + C[CH]C12CCNC1CNC2F; 87.6

c1nsc2c1CCCC2

C-H: [c]1nsc2c1CCCC2 + [H]; 109.9
C-H: [CH]1CCc2cnsc2C1 + [H]; 99.3
C-H: [CH]1CCc2sncc2C1 + [H]; 99.1
C-H: [CH]1CCCc2sncc21 + [H]; 88.1
C-H: [CH]1CCCc2cnsc21 + [H]; 85.6